Calculated proton affinities of NNc1c(Oc2ccccc2)ccnc1CN1CC1 (isolated molecules, 298.15 K, ±3 kJ/mol)

ion formed: atom, proton affinity (kJ/mol)
NNc1c(Oc2ccccc2)cc[nH+]c1CN1CC1: N, 1026
NNc1c(Oc2ccccc2)ccnc1C[NH+]1CC1: N, 1015
N[NH2+]c1c(Oc2ccccc2)ccnc1CN1CC1: N, 978